Computed conformers (gas phase, atoms numbered as in the SMILES, hydrogens last, ±0.1 kcal/mol)

CO/C(CC1CC1)=N\Cc1ccccc1

conformer	shape	relative energy (kcal/mol)
1	C1-O2-C3-C4 3°; O2-C3-C4-C5 -177°; C3-C4-C5-C6 87°; C3-N8-C9-C10 177°; N8-C9-C10-C11 -17°	0.00
2	C1-O2-C3-C4 12°; O2-C3-C4-C5 81°; C3-C4-C5-C6 -20°; C3-N8-C9-C10 80°; N8-C9-C10-C11 -121°	0.35
3	C1-O2-C3-C4 -5°; O2-C3-C4-C5 175°; C3-C4-C5-C6 -155°; C3-N8-C9-C10 -79°; N8-C9-C10-C11 124°	0.41
4	C1-O2-C3-C4 0°; O2-C3-C4-C5 178°; C3-C4-C5-C6 -158°; C3-N8-C9-C10 82°; N8-C9-C10-C11 61°	0.55

C#Cc1cccc([C@@H](O)c2ccccc2/C=N/O)n1

conformer	shape	relative energy (kcal/mol)
1	C6-C7-C8-O9 -166°; C7-C8-O9-H25 -19°; C7-C8-C10-C11 118°; C14-C15-C16-N17 -22°; C16-N17-O18-H31 179°; hydrogen bond O9-H···N19 1.98 Å	0.00
2	C6-C7-C8-O9 177°; C7-C8-O9-H25 1°; C7-C8-C10-C11 -78°; C14-C15-C16-N17 160°; C16-N17-O18-H31 -179°; hydrogen bond O9-H···N19 1.92 Å	0.34
3	C6-C7-C8-O9 -15°; C7-C8-O9-H25 -162°; C7-C8-C10-C11 -20°; C14-C15-C16-N17 -156°; C16-N17-O18-H31 180°; hydrogen bond O9-H···N17 1.99 Å	0.41
4	C6-C7-C8-O9 25°; C7-C8-O9-H25 64°; C7-C8-C10-C11 120°; C14-C15-C16-N17 156°; C16-N17-O18-H31 -179°; hydrogen bond O9-H···N17 1.93 Å	0.98